Geometry and vibrations (calculated, gas phase, Å, at the energy minimum)

C[C@@H]1CCCC[C@@H]1CN, C8H17N

26
C[C@@H]1CCCC[C@@H]1CN
C -0.702 -1.655 0.742
C -0.096 -0.903 -0.440
C 1.419 -1.114 -0.534
C 2.183 -0.405 0.579
C 1.868 1.087 0.578
C 0.366 1.327 0.683
C -0.404 0.603 -0.421
C -1.890 0.917 -0.315
N -2.656 0.235 -1.358
H -1.789 -1.633 0.696
H -0.393 -1.244 1.702
H -0.390 -2.700 0.716
H -0.550 -1.316 -1.343
H 1.638 -2.184 -0.525
H 1.770 -0.727 -1.496
H 1.911 -0.832 1.548
H 3.255 -0.566 0.457
H 2.235 1.527 -0.355
H 2.389 1.590 1.393
H 0.151 2.397 0.634
H 0.011 0.983 1.659
H -0.050 1.007 -1.380
H -2.010 2.007 -0.332
H -2.263 0.574 0.652
H -3.639 0.455 -1.271
H -2.367 0.569 -2.269

Frequencies (harmonic, cm-1): 94, 140, 171, 204, 236, 244, 302, 317, 376, 391, 468, 478, 536, 598, 743, 816, 840, 860, 870, 918, 934, 975, 999, 1013, 1027, 1054, 1075, 1096, 1110, 1116, 1153, 1189, 1211, 1245, 1280, 1293, 1306, 1334, 1341, 1368, 1374, 1382, 1389, 1394, 1409, 1419, 1432, 1486, 1489, 1493, 1506, 1510, 1515, 1530, 1658, 2969, 2979, 3012, 3015, 3020, 3029, 3038, 3055, 3060, 3063, 3066, 3071, 3079, 3106, 3120, 3497, 3584
Zero-point energy: 642.8 kJ/mol
Entropy at 298.15 K (vibrations below 60 cm^-1 counted as 60): 392.1 J/(mol K)
Rotational constants (GHz): 2.542, 1.207, 0.987

C[C@@H]1CCCC[C@H]1CO, C8H16O

25
C[C@@H]1CCCC[C@H]1CO
C -1.841 1.245 0.638
C -0.481 0.790 0.124
C -0.381 1.013 -1.385
C 0.969 0.587 -1.945
C 1.259 -0.870 -1.608
C 1.169 -1.104 -0.106
C -0.188 -0.679 0.456
C -0.273 -0.977 1.942
O 0.639 -0.127 2.629
H -1.893 1.227 1.725
H -2.635 0.605 0.246
H -2.048 2.265 0.314
H 0.292 1.394 0.609
H -1.175 0.440 -1.879
H -0.570 2.065 -1.608
H 1.752 1.218 -1.514
H 0.996 0.741 -3.025
H 2.245 -1.159 -1.976
H 0.531 -1.508 -2.118
H 1.343 -2.158 0.125
H 1.951 -0.534 0.403
H -0.964 -1.289 -0.026
H -0.016 -2.028 2.110
H -1.291 -0.816 2.307
H 0.611 -0.344 3.562

Frequencies (harmonic, cm-1): 89, 109, 166, 218, 240, 252, 324, 335, 358, 385, 433, 440, 536, 630, 775, 841, 843, 876, 903, 943, 967, 984, 998, 1025, 1078, 1085, 1103, 1132, 1141, 1164, 1196, 1220, 1244, 1275, 1286, 1291, 1328, 1345, 1346, 1376, 1382, 1389, 1402, 1406, 1412, 1450, 1488, 1492, 1496, 1502, 1508, 1509, 1535, 2982, 3001, 3006, 3015, 3022, 3024, 3027, 3034, 3047, 3062, 3069, 3073, 3080, 3096, 3116, 3861
Zero-point energy: 608.7 kJ/mol
Entropy at 298.15 K (vibrations below 60 cm^-1 counted as 60): 393.5 J/(mol K)
Rotational constants (GHz): 2.184, 1.367, 0.973